Reaction enthalpies from bond strengths (calculated, gas phase, 298.15 K, bond dissociation enthalpies in kJ/mol, ±1.9 kJ/mol)

OCC([SiH3])Br + C → COCC([SiH3])Br + [H][H]: ΔH 98.0 kJ/mol
  broken: O-H in OCC([SiH3])Br 447.3, C-H in C 438.0
  formed: O-C in COCC([SiH3])Br 351.9, H-H in [H][H] 435.4

NC(=O)N1CCC(c2ccccc2)C1 + C → CC1CCN(C(N)=O)C1 + c1ccccc1: ΔH 19.6 kJ/mol
  broken: C-C in NC(=O)N1CCC(c2ccccc2)C1 424.8, C-H in C 438.0
  formed: C-C in CC1CCN(C(N)=O)C1 372.2, C-H in c1ccccc1 471.0

C=CC(C)(C)C + BrBr → CBr + C=CC(C)(C)Br: ΔH -29.9 kJ/mol
  broken: C-C in C=CC(C)(C)C 305.8, Br-Br in BrBr 192.5
  formed: C-Br in CBr 293.5, C-Br in C=CC(C)(C)Br 234.7